Enthalpies of isomers (computed, gas phase, 298.15 K):

C20H29NOS (±1.4 kJ/mol):

| isomer | relative enthalpy (kJ/mol) |
| --- | --- |
| O[C@H](c1ccccc1)[C@H]1CCCS[C@@H]2[C@@H]1CN[C@H]1CCCC[C@H]21 | 33.9 |
| O[C@H](c1ccccc1)[C@H]1CCCS[C@H]2[C@H]1CN[C@@H]1CCCC[C@@H]21 | 37.6 |
| O[C@H](c1ccccc1)[C@H]1CCCS[C@H]2[C@@H]3CCCC[C@H]3NC[C@H]12 | 11.7 |
| O[C@H](c1ccccc1)[C@H]1CCCS[C@H]2[C@H]1CN[C@H]1CCCC[C@H]21 | 0.0 |

C12H14FNO (±3 kJ/mol):

| isomer | relative enthalpy (kJ/mol) |
| --- | --- |
| C=C[C@H](OC/C=C/CF)c1ccncc1 | 165.2 |
| O/N=C(\CC1CCC1)c1ccc(F)cc1 | 185.8 |
| CN(C)/C=C/C(=O)Cc1ccc(F)cc1 | 41.0 |
| CC(C)C[C@](O)(C#N)c1ccc(F)cc1 | 0.0 |

C9H11ClO2 (±2 kJ/mol):

| isomer | relative enthalpy (kJ/mol) |
| --- | --- |
| CC(=O)O[C@@H]1C=C[C@@H](CCl)C=C1 | 83.4 |
| ClCCOCOc1ccccc1 | 104.2 |
| COC(=O)[C@@H]1C=C[C@H](CCl)C=C1 | 102.7 |
| COc1ccc([C@H](O)CCl)cc1 | 77.2 |
| OC(O)(CCl)Cc1ccccc1 | 0.0 |

C6H9ClO3 (±0.8 kJ/mol):

| isomer | relative enthalpy (kJ/mol) |
| --- | --- |
| O=C(/C=C\CCO)OCCl | 1.2 |
| O=C(/C=C/CCO)OCCl | 0.0 |

C14H21N3O3 (±1.3 kJ/mol):

| isomer | relative enthalpy (kJ/mol) |
| --- | --- |
| C[C@]1(/C=C\c2ncc(C(=O)OCO)[nH]2)CCC[C@@H](N)C1 | 8.4 |
| C[C@]1(/C=C/c2ncc(C(=O)OCO)[nH]2)CCC[C@@H](N)C1 | 0.5 |
| C[C@]1(/C=C/c2ncc(C(=O)OCO)[nH]2)CCC[C@H](N)C1 | 0.0 |
| C[C@]1(/C=C\c2ncc(C(=O)OCO)[nH]2)CCC[C@H](N)C1 | 14.1 |

C10H17ClS (±2 kJ/mol):

| isomer | relative enthalpy (kJ/mol) |
| --- | --- |
| S[C@H]1CC[C@@H]2CCCC[C@H]2[C@H]1Cl | 0.0 |
| CS[C@H]1C[C@H](Cl)CC[C@H]1C1CC1 | 123.5 |